Interaction energies, calculated (isolated molecules, molecules kept rigid in the shapes that they have in contact, zero with the same shapes far apart, machine-learned potential, ±0.4 kJ/mol)

CSC and FC(F)F, S···C

distance (Å): energy (kJ/mol)
3.19: -7
3.39: -15
3.59: -16
3.79: -15
3.99: -14
4.29: -11
4.59: -8
5.09: -5
5.59: -3
6.59: -1
7.59: -1
9.59: 0

C=C and C#N, C···C

3.33: -5
3.53: -9
3.73: -10
3.93: -10
4.13: -9
4.43: -7
4.73: -5
5.23: -3
5.73: -2
6.73: -1
7.73: -1
9.73: 0

CCN=C=S and COC=O, S···C

3.23: -17
3.43: -24
3.63: -25
3.83: -24
4.03: -22
4.33: -19
4.63: -15
5.13: -10
5.63: -7
6.63: -3
7.63: -2
9.63: -1